Bond strengths (calculated, gas phase, 298.15 K, some bonds left out, from a machine-learned potential, ±2 kJ/mol)

COC(C)c1nnco1:

bond	radicals formed	bond dissociation enthalpy (kJ/mol)
C-O	methyl radical, [CH3] + CC([O])c1nnco1	361.8
C-O	methoxy radical, C[O] + C[CH]c1nnco1	311.3
C-C	CO[CH]c1nnco1 + methyl radical, [CH3]	326.8
C-C	C[CH]OC + [c]1nnco1	459.0
C-H	[CH2]OC(C)c1nnco1 + hydrogen atom, [H]	406.0
C-H	CO[C](C)c1nnco1 + hydrogen atom, [H]	359.0
C-H	[CH2]C(OC)c1nnco1 + hydrogen atom, [H]	434.4
C-H	COC(C)c1nn[c]o1 + hydrogen atom, [H]	504.9

COC1(Br)CCOC1:

bond	radicals formed	bond dissociation enthalpy (kJ/mol)
C-O	methyl radical, [CH3] + [O]C1(Br)CCOC1	344.8
C-O	methoxy radical, C[O] + Br[C]1CCOC1	364.3
C-Br	CO[C]1CCOC1 + bromine atom, [Br]	290.8
C-H	[CH2]OC1(Br)CCOC1 + hydrogen atom, [H]	410.5
C-H	COC1(Br)[CH]COC1 + hydrogen atom, [H]	405.5
C-H	COC1(Br)C[CH]OC1 + hydrogen atom, [H]	394.9

COC1(C(C)C)CCC1:

bond	radicals formed	bond dissociation enthalpy (kJ/mol)
C-O	methyl radical, [CH3] + CC(C)C1([O])CCC1	331.4
C-O	methoxy radical, C[O] + CC(C)[C]1CCC1	363.9
C-C	CO[C]1CCC1 + isopropyl radical, C[CH]C	352.4
C-C	C[CH]C1(OC)CCC1 + methyl radical, [CH3]	362.3
C-H	[CH2]OC1(C(C)C)CCC1 + hydrogen atom, [H]	399.1
C-H	COC1([C](C)C)CCC1 + hydrogen atom, [H]	401.0
C-H	[CH2]C(C)C1(OC)CCC1 + hydrogen atom, [H]	423.3
C-H	COC1(C(C)C)[CH]CC1 + hydrogen atom, [H]	417.5
C-H	COC1(C(C)C)C[CH]C1 + hydrogen atom, [H]	418.2

COC1(C(F)(F)F)CO1:

bond	radicals formed	bond dissociation enthalpy (kJ/mol)
C-O	methyl radical, [CH3] + [O]C1(C(F)(F)F)CO1	332.8
C-O	methoxy radical, C[O] + FC(F)(F)[C]1CO1	401.1
C-C	CO[C]1CO1 + F[C](F)F	413.2
C-F	COC1([C](F)F)CO1 + fluorine atom, [F]	521.9
C-H	[CH2]OC1(C(F)(F)F)CO1 + hydrogen atom, [H]	413.9
C-H	COC1(C(F)(F)F)[CH]O1 + hydrogen atom, [H]	441.6